Computed reaction energies (gas phase, 298.15 K, ±2 to 4 kJ/mol)

reaction,type,ΔH (kJ/mol)
CC(=O)OCC(=O)NCCN + ClCl ⇌ CC(=O)OCC(=O)NCC(N)Cl + Cl,chlorination of a saturated carbon,-144.0
CC(=O)OCC(=O)NCCN + ClCl ⇌ CC(=O)OC(Cl)C(=O)NCCN + Cl,chlorination of a saturated carbon,-116.0
CC(=O)OCC(=O)NCCN + C ⇌ CC(=O)NCCN + COC(C)=O,exchange of groups with methane,15.2
CC(=O)OCC(=O)NCCN + C ⇌ CCN + CNC(=O)COC(C)=O,exchange of groups with methane,27.1
CC(=O)Nc1ncc(C(=O)OC=O)nc1N + ClCl ⇌ CC(=O)Nc1nc(Cl)c(C(=O)OC=O)nc1N + Cl,chlorination of the aromatic ring,-102.6
CC(=O)Nc1ncc(C(=O)OC=O)nc1N + O[N+](=O)[O-] ⇌ CC(=O)Nc1nc([N+](=O)[O-])c(C(=O)OC=O)nc1N + O,nitration of the aromatic ring with nitric acid,-95.0
CC(=O)Nc1ncc(C(=O)OC=O)nc1N + ClCl ⇌ Nc1nc(C(=O)OC=O)cnc1NC(=O)CCl + Cl,chlorination of a saturated carbon,-106.6
Cc1ccc2c(CO)c[nH]c2c1 + ClCl ⇌ Cc1ccc2c(C(O)Cl)c[nH]c2c1 + Cl,chlorination of a saturated carbon,-137.2
Cc1ccc2c(CO)c[nH]c2c1 + O[N+](=O)[O-] ⇌ Cc1cc([N+](=O)[O-])c2c(CO)c[nH]c2c1 + O,nitration of the aromatic ring with nitric acid,-126.0
Cc1ccc2c(CO)c[nH]c2c1 + ClCl ⇌ Cc1cc(Cl)c2c(CO)c[nH]c2c1 + Cl,chlorination of the aromatic ring,-126.6
Cc1ccc2c(CO)c[nH]c2c1 + ClCl ⇌ Cc1ccc2c(CO)c(Cl)[nH]c2c1 + Cl,chlorination of the aromatic ring,-116.5
CCCN=CCF + ClCl ⇌ CC(Cl)CN=CCF + Cl,chlorination of a saturated carbon,-130.2
CCCN=CCF + [H][H] ⇌ CCCNCCF,hydrogenation of the C=N bond,-91.4
CCCN=CCF + C ⇌ C=NCCC + CCF,exchange of groups with methane,20.3
CCCN=CCF + ClCl ⇌ CCC(Cl)N=CCF + Cl,chlorination of a saturated carbon,-137.2
CC(O)(C#N)c1ccncc1 + ClCl ⇌ CC(O)(C#N)c1ccnc(Cl)c1 + Cl,chlorination of the aromatic ring,-126.8
CC(O)(C#N)c1ccncc1 + C ⇌ C#N + CC(C)(O)c1ccncc1,exchange of groups with methane,17.4
CC(O)(C#N)c1ccncc1 + C ⇌ CC(O)C#N + Cc1ccncc1,exchange of groups with methane,15.8
CC(O)(C#N)c1ccncc1 + O[N+](=O)[O-] ⇌ CC(O)(C#N)c1ccnc([N+](=O)[O-])c1 + O,nitration of the aromatic ring with nitric acid,-113.0
O=NCCCF + C ⇌ CCF + CCN=O,exchange of groups with methane,5.9
O=NCCCF + ClCl ⇌ O=NCCC(F)Cl + Cl,chlorination of a saturated carbon,-130.1
O=NCCCF + ClCl ⇌ O=NC(Cl)CCF + Cl,chlorination of a saturated carbon,-117.0
O=NCCCF + C ⇌ CCCF + CN=O,exchange of groups with methane,13.7
Oc1cncc(S)c1 + ClCl ⇌ Oc1cnc(Cl)c(S)c1 + Cl,chlorination of the aromatic ring,-126.4
Oc1cncc(S)c1 + O[N+](=O)[O-] ⇌ O=[N+]([O-])c1ncc(O)cc1S + O,nitration of the aromatic ring with nitric acid,-111.7
Oc1cncc(S)c1 + ClCl ⇌ Oc1cc(S)cnc1Cl + Cl,chlorination of the aromatic ring,-135.7
Oc1cncc(S)c1 + O[N+](=O)[O-] ⇌ O=[N+]([O-])c1c(O)cncc1S + O,nitration of the aromatic ring with nitric acid,-110.4
NC(=O)c1ncc[nH]1 + ClCl ⇌ NC(=O)c1nc(Cl)c[nH]1 + Cl,chlorination of the aromatic ring,-114.2
NC(=O)c1ncc[nH]1 + C ⇌ Cc1ncc[nH]1 + NC=O,exchange of groups with methane,53.3
NC(=O)c1ncc[nH]1 + O[N+](=O)[O-] ⇌ NC(=O)c1nc([N+](=O)[O-])c[nH]1 + O,nitration of the aromatic ring with nitric acid,-113.8
NC(=O)c1ncc[nH]1 + O[N+](=O)[O-] ⇌ NC(=O)c1ncc([N+](=O)[O-])[nH]1 + O,nitration of the aromatic ring with nitric acid,-108.2